Computed bond dissociation enthalpies (gas phase, 298.15 K, machine-learned potential, ±2 kJ/mol)

CC(=O)C1CC(Cl)CO1:

bond  radicals formed              bond dissociation enthalpy (kJ/mol)
C-H   CC(=O)C1C[C](Cl)CO1 + [H]    410.2
C-H   CC(=O)C1[CH]C(Cl)CO1 + [H]   407.6
C-H   [CH2]C(=O)C1CC(Cl)CO1 + [H]  401.8
C-H   CC(=O)C1CC(Cl)[CH]O1 + [H]   382.8
C-C   [CH3] + O=[C]C1CC(Cl)CO1     362.0
C-Cl  CC(=O)C1C[CH]CO1 + [Cl]      349.9
C-H   CC(=O)[C]1CC(Cl)CO1 + [H]    341.3
C-C   C[C]=O + ClC1C[CH]OC1        330.4

CN(C)N1CCN(O)CC1:

bond  radicals formed             bond dissociation enthalpy (kJ/mol)
C-H   CN(C)N1C[CH]N(O)CC1 + [H]   404.1
C-H   CN(C)N1[CH]CN(O)CC1 + [H]   389.6
C-H   [CH2]N(C)N1CCN(O)CC1 + [H]  387.7
O-H   CN(C)N1CCN([O])CC1 + [H]    313.6
C-N   [CH3] + C[N]N1CCN(O)CC1     267.5
N-O   CN(C)N1CC[N]CC1 + [OH]      265.9
N-N   C[N]C + ON1CC[N]CC1         239.9

CN(C)c1cc2cccc(C=O)c2[nH]1:

bond  radicals formed                       bond dissociation enthalpy (kJ/mol)
C-H   CN(C)c1[c]c2cccc(C=O)c2[nH]1 + [H]    502.9
C-H   CN(C)c1cc2cc[c]c(C=O)c2[nH]1 + [H]    476.1
C-H   CN(C)c1cc2c[c]cc(C=O)c2[nH]1 + [H]    473.5
C-H   CN(C)c1cc2[c]ccc(C=O)c2[nH]1 + [H]    472.0
C-C   CN(C)c1cc2ccc[c]c2[nH]1 + [CH]=O      443.5
C-N   C[N]C + O=Cc1cccc2c[c][nH]c12         433.2
C-H   CN(C)c1cc2cccc([C]=O)c2[nH]1 + [H]    386.0
C-H   [CH2]N(C)c1cc2cccc(C=O)c2[nH]1 + [H]  382.0
N-H   CN(C)C1=Cc2cccc(C=O)c2[N]1 + [H]      362.9
C-N   [CH3] + C[N]c1cc2cccc(C=O)c2[nH]1     267.9

SCNCC1CC1:

bond  radicals formed      bond dissociation enthalpy (kJ/mol)
C-H   SCNCC1[CH]C1 + [H]   456.9
C-H   SCNC[C]1CC1 + [H]    450.0
N-H   SC[N]CC1CC1 + [H]    403.3
C-C   [CH2]NCS + [CH]1CC1  384.5
C-H   SCN[CH]C1CC1 + [H]   383.7
C-H   S[CH]NCC1CC1 + [H]   376.5
S-H   [S]CNCC1CC1 + [H]    363.7
C-N   [NH]CS + [CH2]C1CC1  341.6
C-N   [CH2]S + [NH]CC1CC1  329.4
C-S   [SH] + [CH2]NCC1CC1  289.0

O=Cc1cccc(C(=O)OCBr)c1:

bond  radicals formed                  bond dissociation enthalpy (kJ/mol)
C-H   O=Cc1[c]c(C(=O)OCBr)ccc1 + [H]   485.9
C-H   O=Cc1cc[c]c(C(=O)OCBr)c1 + [H]   482.0
C-H   O=Cc1[c]ccc(C(=O)OCBr)c1 + [H]   475.3
C-H   O=Cc1c[c]cc(C(=O)OCBr)c1 + [H]   475.2
C-C   O=Cc1c[c]ccc1 + O=[C]OCBr        452.4
C-H   O=Cc1cccc(C(=O)O[CH]Br)c1 + [H]  414.3
C-C   [CH]=O + O=C(OCBr)c1c[c]ccc1     412.3
C-O   O=[C]c1cccc(C=O)c1 + [O]CBr      405.1
C-H   O=[C]c1cccc(C(=O)OCBr)c1 + [H]   381.3
C-O   [O]C(=O)c1cccc(C=O)c1 + [CH2]Br  363.6
C-Br  [CH2]OC(=O)c1cccc(C=O)c1 + [Br]  282.0

CNC(F)(c1cnon1)C(F)NCN:

bond  radicals formed                    bond dissociation enthalpy (kJ/mol)
C-H   CNC(F)(c1[c]non1)C(F)NCN + [H]     504.1
C-F   CNC(F)([CH]NCN)c1cnon1 + [F]       463.7
C-C   CN[C](F)C(F)NCN + [c]1cnon1        453.8
N-H   CNC(F)(c1cnon1)C(F)NC[NH] + [H]    429.7
C-F   CN[C](c1cnon1)C(F)NCN + [F]        428.6
N-H   C[N]C(F)(c1cnon1)C(F)NCN + [H]     422.6
N-H   CNC(F)(c1cnon1)C(F)[N]CN + [H]     422.0
C-H   CNC(F)([C](F)NCN)c1cnon1 + [H]     415.6
C-H   [CH2]NC(F)(c1cnon1)C(F)NCN + [H]   400.3
C-N   CNC(F)([CH]F)c1cnon1 + [NH]CN      395.0
C-H   CNC(F)(c1cnon1)C(F)N[CH]N + [H]    392.7
C-N   [CH3] + [NH]C(F)(c1cnon1)C(F)NCN   373.9
C-N   C[NH] + NCNC(F)[C](F)c1cnon1       356.9
C-N   CNC(F)(c1cnon1)C([NH])F + [CH2]N   353.3
C-N   [CH2]NC(F)C(F)(NC)c1cnon1 + [NH2]  352.8
C-C   CN[C](F)c1cnon1 + NCN[CH]F         336.3

C#Cc1ncc(NC(C)=O)cn1:

bond  radicals formed                 bond dissociation enthalpy (kJ/mol)
C-C   [C]#C + CC(=O)Nc1cn[c]nc1       560.9
C-H   [C]#Cc1ncc(NC(C)=O)cn1 + [H]    559.9
C-N   C#Cc1nc[c]cn1 + CC([NH])=O      462.6
C-H   C#Cc1n[c]c(NC(C)=O)cn1 + [H]    440.1
C-H   C#Cc1ncc(NC([CH2])=O)cn1 + [H]  410.1
N-H   C#Cc1ncc([N]C(C)=O)cn1 + [H]    405.4
C-C   C#Cc1ncc(N[C]=O)cn1 + [CH3]     373.6
C-N   C#Cc1ncc([NH])cn1 + C[C]=O      345.1

CC(=O)Nc1cc(N(C)C)cc(CO)n1:

bond  radicals formed                       bond dissociation enthalpy (kJ/mol)
C-H   CC(=O)Nc1cc(N(C)C)[c]c(CO)n1 + [H]    473.8
C-H   CC(=O)Nc1[c]c(N(C)C)cc(CO)n1 + [H]    472.8
C-N   CC([NH])=O + CN(C)c1c[c]nc(CO)c1      469.4
O-H   CC(=O)Nc1cc(N(C)C)cc(C[O])n1 + [H]    442.5
N-H   CC(=O)[N]c1cc(N(C)C)cc(CO)n1 + [H]    427.1
C-N   CC(=O)Nc1c[c]cc(CO)n1 + C[N]C         414.7
C-C   CC(=O)Nc1cc(N(C)C)c[c]n1 + [CH2]O     410.9
C-H   [CH2]C(=O)Nc1cc(N(C)C)cc(CO)n1 + [H]  409.5
C-H   [CH2]N(C)c1cc(CO)nc(NC(C)=O)c1 + [H]  380.5
C-C   [CH3] + CN(C)c1cc(CO)nc(N[C]=O)c1     370.5
C-N   C[C]=O + CN(C)c1cc([NH])nc(CO)c1      367.3
C-O   [CH2]c1cc(N(C)C)cc(NC(C)=O)n1 + [OH]  356.9
C-H   CC(=O)Nc1cc(N(C)C)cc([CH]O)n1 + [H]   338.7
C-N   C[N]c1cc(CO)nc(NC(C)=O)c1 + [CH3]     319.0